**Conformers (computed, gas phase, atoms numbered as in the SMILES, hydrogens last, ±0.4 kJ/mol)**

**O=C(O)c1cc2cncnc2cc1O**

conformer: shape | ΔE (kJ/mol)
1: O1-C2-O3-H15 0°; O1-C2-C4-C5 180°; C12-C13-O14-H20 180°; hydrogen bond O14-H···O1 1.75 Å | 0.00
2: O1-C2-O3-H15 0°; O1-C2-C4-C5 0°; C12-C13-O14-H20 -180° | 15.99
3: O1-C2-O3-H15 174°; O1-C2-C4-C5 169°; C12-C13-O14-H20 -176°; hydrogen bond O14-H···O1 1.72 Å | 27.00
4: O1-C2-O3-H15 180°; O1-C2-C4-C5 1°; C12-C13-O14-H20 -1° | 33.32

**O=C(O)c1cc2nncnc2nn1**

1: O1-C2-O3-H14 -180°; O1-C2-C4-C5 0°; hydrogen bond O3-H···N13 2.01 Å | 0.00
2: O1-C2-O3-H14 0°; O1-C2-C4-C5 1° | 10.64
3: O1-C2-O3-H14 0°; O1-C2-C4-C5 -180° | 15.67

**O=C(O)c1cc2sncc2nc1NC(=O)[C@H]1C[C@@H](F)CCCO1**

1: O1-C2-O3-H24 -3°; O1-C2-C4-C5 -136°; N11-C12-N13-C14 -136°; C12-N13-C14-O15 -8°; N13-C14-C16-C17 -130° | 0.00
2: O1-C2-O3-H24 0°; O1-C2-C4-C5 -178°; N11-C12-N13-C14 -13°; C12-N13-C14-O15 1°; N13-C14-C16-C17 -129°; hydrogen bond N13-H···O1 1.90 Å; hydrogen bond N13-H···O23 2.02 Å | 2.30
3: O1-C2-O3-H24 -3°; O1-C2-C4-C5 -135°; N11-C12-N13-C14 -137°; C12-N13-C14-O15 -7°; N13-C14-C16-C17 -136° | 3.73
4: O1-C2-O3-H24 -5°; O1-C2-C4-C5 -34°; N11-C12-N13-C14 137°; C12-N13-C14-O15 9°; N13-C14-C16-C17 -114° | 5.45
5: O1-C2-O3-H24 0°; O1-C2-C4-C5 171°; N11-C12-N13-C14 14°; C12-N13-C14-O15 1°; N13-C14-C16-C17 -130°; hydrogen bond N13-H···O1 1.90 Å; hydrogen bond N13-H···O23 2.02 Å | 7.02

**O=C(O)c1cc[nH]c1Sc1cccc2cccnc12**

1: O1-C2-O3-H20 166°; O1-C2-C4-C5 -24°; N7-C8-S9-C10 -73°; C8-S9-C10-C11 116°; hydrogen bond O3-H···N18 1.83 Å | 0.00
2: O1-C2-O3-H20 0°; O1-C2-C4-C5 -168°; N7-C8-S9-C10 86°; C8-S9-C10-C11 111°; hydrogen bond N7-H···N18 2.26 Å | 2.32
3: O1-C2-O3-H20 1°; O1-C2-C4-C5 4°; N7-C8-S9-C10 80°; C8-S9-C10-C11 112°; hydrogen bond N7-H···N18 2.14 Å | 4.40

**O=C(O)c1ccc(B(O)O)cc1[N+](=O)[O-]**

1: O1-C2-O3-H16 1°; O1-C2-C4-C5 133°; C6-C7-B8-O9 -14°; C7-B8-O9-H19 -3°; C7-B8-O10-H20 178° | 0.00
2: O1-C2-O3-H16 -6°; O1-C2-C4-C5 -46°; C6-C7-B8-O9 0°; C7-B8-O9-H19 -180°; C7-B8-O10-H20 180° | 0.87
3: O1-C2-O3-H16 -173°; O1-C2-C4-C5 -93°; C6-C7-B8-O9 -179°; C7-B8-O9-H19 -180°; C7-B8-O10-H20 180° | 20.36

**O=C(O)c1ccc(C(=O)N[C@H]2CCCN2)cc1**

1: O1-C2-O3-H18 0°; O1-C2-C4-C5 -179°; C6-C7-C8-O9 20°; C7-C8-N10-C11 174°; C8-N10-C11-C12 81° | 0.00
2: O1-C2-O3-H18 0°; O1-C2-C4-C5 -179°; C6-C7-C8-O9 21°; C7-C8-N10-C11 176°; C8-N10-C11-C12 69° | 4.85
3: O1-C2-O3-H18 0°; O1-C2-C4-C5 179°; C6-C7-C8-O9 -159°; C7-C8-N10-C11 174°; C8-N10-C11-C12 69° | 5.28